# Calculated acidities (gas phase, 298.15 K, machine-learned potential, ±0.5 kcal/mol)

## CC(=O)CC#CCBr

| ion formed | atom | deprotonation enthalpy (kcal/mol) |
| --- | --- | --- |
| [CH2-]C(=O)CC#CCBr | C | 360.3 |

## CC(=O)CC#CCC#N

| ion formed | atom | deprotonation enthalpy (kcal/mol) |
| --- | --- | --- |
| CC(=O)[CH-]C#CCC#N | C | 342.7 |
| CC(=O)CC#C[CH-]C#N | C | 346.6 |
| [CH2-]C(=O)CC#CCC#N | C | 358.4 |

## CC(=O)CC#CCF

| ion formed | atom | deprotonation enthalpy (kcal/mol) |
| --- | --- | --- |
| CC(=O)[CH-]C#CCF | C | 343.1 |
| [CH2-]C(=O)CC#CCF | C | 359.9 |

## CC(=O)CC#CCN

| ion formed | atom | deprotonation enthalpy (kcal/mol) |
| --- | --- | --- |
| CC(=O)[CH-]C#CCN | C | 348.9 |
| [CH2-]C(=O)CC#CCN | C | 362.6 |
| CC(=O)CC#CC[NH-] | N | 385.0 |